# Conformers, calculated (gas phase, atoms numbered as in the SMILES, hydrogens last, machine-learned potential, ±0.4 kJ/mol)

## C[C@@H](Oc1ccccc1)[C@@H](C)c1cnccn1

conformer: shape, energy above the lowest (kJ/mol)
1: C1-C2-O3-C4 -81°; C2-O3-C4-C5 -178°; C1-C2-C10-C11 59°; C2-C10-C12-C13 115°, 0.00
2: C1-C2-O3-C4 -134°; C2-O3-C4-C5 44°; C1-C2-C10-C11 62°; C2-C10-C12-C13 116°, 2.98
3: C1-C2-O3-C4 -87°; C2-O3-C4-C5 -52°; C1-C2-C10-C11 60°; C2-C10-C12-C13 122°, 3.09
4: C1-C2-O3-C4 -77°; C2-O3-C4-C5 176°; C1-C2-C10-C11 177°; C2-C10-C12-C13 -76°, 3.94
5: C1-C2-O3-C4 -161°; C2-O3-C4-C5 8°; C1-C2-C10-C11 -48°; C2-C10-C12-C13 101°, 4.49

## CO[C@@H](Cn1ccnc1OC(=O)c1cnnnc1)OC(F)(F)F

1: C1-O2-C3-C4 170°; O2-C3-C4-N5 -73°; C3-C4-N5-C6 103°; N8-C9-O10-C11 105°; C9-O10-C11-O12 6°, 0.00
2: C1-O2-C3-C4 170°; O2-C3-C4-N5 -68°; C3-C4-N5-C6 -89°; N8-C9-O10-C11 -106°; C9-O10-C11-O12 -5°, 3.02
3: C1-O2-C3-C4 173°; O2-C3-C4-N5 -180°; C3-C4-N5-C6 80°; N8-C9-O10-C11 -73°; C9-O10-C11-O12 -4°, 3.96
4: C1-O2-C3-C4 172°; O2-C3-C4-N5 74°; C3-C4-N5-C6 112°; N8-C9-O10-C11 122°; C9-O10-C11-O12 -4°, 5.99
5: C1-O2-C3-C4 162°; O2-C3-C4-N5 -75°; C3-C4-N5-C6 93°; N8-C9-O10-C11 101°; C9-O10-C11-O12 9°, 11.41

## CN(C)CSSCc1ccccc1

1: C1-N2-C4-S5 66°; N2-C4-S5-S6 -91°; C4-S5-S6-C7 -90°; S5-S6-C7-C8 63°; S6-C7-C8-C9 76°, 0.00
2: C1-N2-C4-S5 -67°; N2-C4-S5-S6 -176°; C4-S5-S6-C7 -92°; S5-S6-C7-C8 59°; S6-C7-C8-C9 -101°, 4.66
3: C1-N2-C4-S5 -164°; N2-C4-S5-S6 61°; C4-S5-S6-C7 89°; S5-S6-C7-C8 -61°; S6-C7-C8-C9 104°, 8.86
4: C1-N2-C4-S5 -65°; N2-C4-S5-S6 -92°; C4-S5-S6-C7 -90°; S5-S6-C7-C8 -62°; S6-C7-C8-C9 -76°, 8.95

## C#CC/C=C/Cc1ccc(C#N)cc1

1: C2-C3-C4-C5 0°; C4-C5-C6-C7 0°; C5-C6-C7-C8 89°, 0.00
2: C2-C3-C4-C5 0°; C4-C5-C6-C7 119°; C5-C6-C7-C8 101°, 1.17
3: C2-C3-C4-C5 120°; C4-C5-C6-C7 117°; C5-C6-C7-C8 131°, 2.06
4: C2-C3-C4-C5 121°; C4-C5-C6-C7 -2°; C5-C6-C7-C8 86°, 2.93
5: C2-C3-C4-C5 124°; C4-C5-C6-C7 -117°; C5-C6-C7-C8 -109°, 3.33

## NC(=O)[C@@]1(/C=N/O)CSC[C@@H]2CCCS[C@@H]2N[C@H]1B(O)O

1: H22-N1-C2-O3 -10°; N1-C2-C4-C5 -15°; C2-C4-C5-N6 -59°; C5-N6-O7-H25 177°; N17-C18-B19-O20 -16°; C10 on C11 equatorial; N17 on C16 axial; hydrogen bond O20-H···N17 2.09 Å; hydrogen bond O21-H···N6 1.88 Å, 0.00
2: H22-N1-C2-O3 -8°; N1-C2-C4-C5 -30°; C2-C4-C5-N6 -41°; C5-N6-O7-H25 177°; N17-C18-B19-O20 68°; C10 on C11 equatorial; N17 on C16 axial; hydrogen bond O20-H···O3 1.91 Å, 5.70
3: H22-N1-C2-O3 8°; N1-C2-C4-C5 30°; C2-C4-C5-N6 49°; C5-N6-O7-H25 -176°; N17-C18-B19-O20 132°; hydrogen bond O20-H···O3 1.78 Å, 26.93
4: H22-N1-C2-O3 151°; N1-C2-C4-C5 -78°; C2-C4-C5-N6 -160°; C5-N6-O7-H25 -177°; N17-C18-B19-O20 -165°; C10 on C11 axial; N17 on C16 equatorial, 36.22

## NC(=O)[C@@]1(/C=N/O)CSC[C@@H]2CCCS[C@H]2N[C@@H]1B(O)O

1: H22-N1-C2-O3 -9°; N1-C2-C4-C5 -58°; C2-C4-C5-N6 56°; C5-N6-O7-H25 -180°; N17-C18-B19-O20 -18°; C10 on C11 equatorial; N17 on C16 equatorial; hydrogen bond N1-H···N6 2.14 Å; hydrogen bond N17-H···O20 2.29 Å; hydrogen bond O21-H···O3 1.88 Å, 0.00
2: H22-N1-C2-O3 171°; N1-C2-C4-C5 -164°; C2-C4-C5-N6 146°; C5-N6-O7-H25 0°; N17-C18-B19-O20 -38°; C10 on C11 equatorial; N17 on C16 equatorial, 43.56